# Calculated proton affinities of NCc1cc(C(N)=O)[nH]n1 (gas phase, 298.15 K, ±2 kJ/mol)

ion formed: atom; proton affinity (kJ/mol)
NC(=O)c1cc(C[NH3+])n[nH]1: N; 933
NCc1cc(C(N)=O)[nH][nH+]1: N; 928
NCc1cc(C(N)=[OH+])[nH]n1: O; 859